## Reaction enthalpies from bond strengths (calculated, gas phase, 298.15 K, bond dissociation enthalpies in kcal/mol, from a machine-learned potential, ±0.5 kcal/mol)

CCc1ncccn1 + S → CCS + c1cncnc1; broken C-C in CCc1ncccn1 101.5, S-H in S 90.9; formed C-S in CCS 74.3, C-H in c1cncnc1 108.9; ΔH 192.4 - 183.2 = 9.2 kcal/mol

CN(C)c1ccnc(C(N)=O)n1 + C → CC(=O)c1nccc(N(C)C)n1 + N; broken C-N in CN(C)c1ccnc(C(N)=O)n1 102.6, C-H in C 104.7; formed C-C in CC(=O)c1nccc(N(C)C)n1 86.5, N-H in N 107.2; ΔH 207.3 - 193.7 = 13.6 kcal/mol